Enthalpies of isomers (calculated, isolated molecules, 298.15 K):

**C13H18BrNO2S (±3 kJ/mol)**

isomer: enthalpy above the lowest of these (kJ/mol)
- Cc1nccc(S(C)(=O)=O)c1[C@H](C)C1(Br)CCC1: 0.0
- C#COCC[C@H]1N[C@]2(SCBr)[C@H](C(=C)C)C[C@@H]2O1: 285.3

**C12H12F3N2OP (±3 kJ/mol)**

- COc1nc(P(C)C)c2cc(C(F)(F)F)ccc2n1: 0.0
- CC[P@](C)c1c(OC(F)(F)F)ccc2ccnnc12: 126.6

**C5H7F3O2 (±0.8 kJ/mol)**

- OC/C=C(\O)CC(F)(F)F: 0.0
- OC/C=C(/O)CC(F)(F)F: 12.8

**C5H7NO (±0.7 kJ/mol)**

- N#CC[C@H]1C[C@H]1O: 0.0
- N#CC[C@H]1C[C@@H]1O: 1.8

**C9H14OS (±0.9 kJ/mol)**

- COC[C@@H]1C=C[C@@H](SC)C=C1: 0.0
- COC[C@@H]1C=C[C@H](SC)C=C1: 0.2

**C14H22N2 (±3 kJ/mol)**

- CN(C)[C@H]1CCC[C@@H](Cc2ccccc2)N1: 0.0
- CC(C)c1ccc2c(c1NN)CCCCC2: 36.7